Geometry and vibrations, computed (gas phase, Å, at the energy minimum):

**CC(C)c1nc(Cl)c[nH]1, C6H9ClN2**

18
CC(C)c1nc(Cl)c[nH]1 C6H9ClN2
C -0.8046 0.6666 0.2168
H -1.5927 2.4077 -0.7950
N 1.2755 -0.3582 1.1911
H 1.2066 0.0915 2.0856
H 0.1740 2.3711 -0.7150
C 1.9147 -1.5648 -0.4826
C -2.0730 -0.1649 0.0386
C 0.4044 -0.2108 0.1588
H -0.6760 1.3065 -1.8344
H -2.9548 0.4728 0.0934
H -2.0556 -0.6539 -0.9341
C -0.7181 1.7602 -0.8456
H -2.1538 -0.9354 0.8042
N 0.7700 -0.9369 -0.8774
C 2.2631 -1.2331 0.7940
H 3.0840 -1.5255 1.4196
Cl 2.7587 -2.6262 -1.5242
H -0.8224 1.1334 1.2062

Harmonic vibrations (cm^-1): 13, 107, 147, 229, 244, 263, 307, 348, 405, 465, 502, 543, 650, 685, 731, 756, 906, 936, 977, 979, 1001, 1102, 1116, 1142, 1186, 1214, 1250, 1330, 1337, 1403, 1403, 1421, 1485, 1492, 1498, 1508, 1515, 1546, 1589, 3026, 3040, 3041, 3118, 3120, 3127, 3131, 3298, 3669
Zero-point energy: 3.986 eV
Entropy at 298.15 K (vibrations below 60 cm^-1 counted as 60): 393.4 J/(mol K)
Rotational constants (GHz): 2.996, 0.752, 0.690

**C#CC/C(O)=C\CCO, C7H10O2**

19
C#CC/C(O)=C\CCO C7H10O2
C -0.4335 0.8971 2.3147
H 1.8037 -2.3068 -1.6831
H -1.2756 2.3498 0.8212
C -0.8971 0.0084 1.2486
C -0.5489 0.1686 -1.2523
H -0.4697 -1.6348 -2.3774
H -0.6117 0.8095 -2.1236
O 2.0714 -0.8451 -0.3295
C -0.8996 0.7164 -0.0858
H 0.2550 2.3650 3.8990
C -0.0742 1.6923 3.1464
C 1.4661 -1.2833 -1.5335
H -0.2579 -0.8698 1.2053
O -1.3815 1.9953 -0.0681
H 1.8141 -0.6841 -2.3805
H -1.9125 -0.3198 1.4837
C -0.0557 -1.2320 -1.4510
H -0.3823 -1.8902 -0.6462
H 1.7899 0.0634 -0.1882

Harmonic vibrations (cm^-1): 27, 76, 97, 146, 172, 244, 321, 339, 400, 411, 416, 453, 488, 540, 607, 648, 673, 816, 855, 881, 925, 949, 972, 1032, 1085, 1125, 1188, 1219, 1244, 1274, 1289, 1324, 1355, 1386, 1416, 1425, 1468, 1493, 1517, 1752, 2175, 3014, 3042, 3047, 3095, 3109, 3128, 3168, 3462, 3775, 3800
Zero-point energy: 4.269 eV
Entropy at 298.15 K (vibrations below 60 cm^-1 counted as 60): 412.7 J/(mol K)
Rotational constants (GHz): 2.458, 1.016, 0.819

**CC(=O)OCNCCN, C5H12N2O2**

21
CC(=O)OCNCCN C5H12N2O2
O -2.0749 -0.6212 -1.4641
H -0.5936 -3.2305 -1.2823
C 0.7351 0.2969 1.0362
H -0.5381 1.2844 -1.9094
C 0.5131 0.8648 2.4307
H -1.9755 -3.0188 -2.3732
H 1.1910 1.0571 -1.5033
H -0.5358 0.7256 2.7035
O 0.1596 -0.6521 -1.6958
C -0.9834 -2.6602 -2.1241
H 1.8351 2.4115 2.4772
H 1.0990 0.2911 3.1492
N -0.1256 0.9781 0.0794
C -1.0578 -1.2140 -1.7339
H 0.3988 2.7948 1.8338
H -0.3023 -2.7937 -2.9599
H 0.5750 -0.7882 1.0479
N 0.8381 2.2756 2.5839
H 1.7711 0.4678 0.7320
C 0.1721 0.7523 -1.2837
H -1.1012 0.7788 0.2557

Harmonic vibrations (cm^-1): 44, 46, 57, 86, 124, 196, 221, 257, 313, 356, 412, 489, 566, 608, 697, 770, 830, 861, 898, 904, 946, 993, 1034, 1069, 1073, 1097, 1150, 1212, 1251, 1278, 1290, 1348, 1388, 1398, 1403, 1405, 1432, 1480, 1488, 1492, 1495, 1510, 1526, 1670, 1783, 2984, 3032, 3055, 3066, 3090, 3098, 3143, 3163, 3182, 3495, 3547, 3578
Zero-point energy: 4.983 eV
Entropy at 298.15 K (vibrations below 60 cm^-1 counted as 60): 431.7 J/(mol K)
Rotational constants (GHz): 3.879, 0.693, 0.681